Deprotonation enthalpy by substituent, computed (gas phase, 298.15 K, from a machine-learned potential, ±0.5 kcal/mol)

{"substituent": "chloro", "molecule": "CSCNC(=O)CCl", "product": "CSC[N-]C(=O)CCl", "deprotonation_enthalpy_kcal_per_mol": 348.6}
{"substituent": "methyl", "molecule": "CCC(=O)NCSC", "product": "CCC(=O)[N-]CSC", "deprotonation_enthalpy_kcal_per_mol": 353.5}
{"substituent": "methylsulfonyl", "molecule": "CSCNC(=O)CS(C)(=O)=O", "product": "CSC[N-]C(=O)CS(C)(=O)=O", "deprotonation_enthalpy_kcal_per_mol": 340.7}
{"substituent": "benzyl", "molecule": "CSCNC(=O)CCc1ccccc1", "product": "CSC[N-]C(=O)CCc1ccccc1", "deprotonation_enthalpy_kcal_per_mol": 351.5}
{"substituent": "ethyl", "molecule": "CCCC(=O)NCSC", "product": "CCCC(=O)[N-]CSC", "deprotonation_enthalpy_kcal_per_mol": 353.1}